# Deprotonation enthalpies (computed, gas phase, 298.15 K, from a machine-learned potential, ±0.02 eV)

## CC(C)(C)COC(=O)NCC(N)=O

ion formed: atom | deprotonation enthalpy (eV)
- CC(C)(C)COC(=O)[N-]CC(N)=O: N | 15.081
- CC(C)(C)COC(=O)NCC([NH-])=O: N | 15.139
- CC(C)(C)COC(=O)N[CH-]C(N)=O: C | 15.816

## C=CC(OC)OC(=O)C[N+](=O)[O-]

- C=CC(OC)OC(=O)[CH-][N+](=O)[O-]: C | 14.403